Deprotonation enthalpies, calculated (gas phase, 298.15 K, from a machine-learned potential, ±0.03 eV):

**CSC1CCC(C(=O)O)C(NC(C)=O)C1**

ion formed,atom,deprotonation enthalpy (eV)
CSC1CCC(C(=O)[O-])C(NC(C)=O)C1,O,14.299
CSC1CCC(C(=O)O)C([N-]C(C)=O)C1,N,14.678
CSC1CC[C-](C(=O)O)C(NC(C)=O)C1,C,15.485

**CSC1CCC(C(C)(C)C)CC1NC(C)=O**

ion formed,atom,deprotonation enthalpy (eV)
CSC1CCC(C(C)(C)C)CC1[N-]C(C)=O,N,15.422
[CH2-]C(=O)NC1CC(C(C)(C)C)CCC1SC,C,16.277

**CSC1CCC(C(N)=O)C(CN)C1**

ion formed,atom,deprotonation enthalpy (eV)
CSC1CCC(C([NH-])=O)C(CN)C1,N,15.342
CSC1CC[C-](C(N)=O)C(CN)C1,C,16.230

**CSC1CCC(C(N)=O)CC1C(C)C**

ion formed,atom,deprotonation enthalpy (eV)
CSC1CCC(C([NH-])=O)CC1C(C)C,N,15.442
CSC1CC[C-](C(N)=O)CC1C(C)C,C,16.188

**CSC1CCC(C=O)C(C(F)(F)F)C1**

ion formed,atom,deprotonation enthalpy (eV)
CSC1CC[C-](C=O)C(C(F)(F)F)C1,C,15.169

**CSC1CCC(CN)CC1C**

ion formed,atom,deprotonation enthalpy (eV)
CSC1CCC(C[NH-])CC1C,N,16.860

**CSC1CCC(Cc2ccccc2)CC1S**

ion formed,atom,deprotonation enthalpy (eV)
CSC1CCC(Cc2ccccc2)CC1[S-],S,15.043

**CSC1CCC(F)C(S)C1**

ion formed,atom,deprotonation enthalpy (eV)
CSC1CCC(F)C([S-])C1,S,14.832

**CSC1CCC(N)C(C=O)C1**

ion formed,atom,deprotonation enthalpy (eV)
CSC1CCC(N)[C-](C=O)C1,C,15.453
CSC1CCC([NH-])C(C=O)C1,N,16.552

**CSC1CCC(N)CC1c1ccccc1**

ion formed,atom,deprotonation enthalpy (eV)
CSC1CCC([NH-])CC1c1ccccc1,N,16.847

**CSC1CCC(NC(C)=O)C(Cl)C1**

ion formed,atom,deprotonation enthalpy (eV)
CSC1CCC([N-]C(C)=O)C(Cl)C1,N,15.195
[CH2-]C(=O)NC1CCC(SC)CC1Cl,C,16.026